Computed enthalpies of isomers (gas phase, 298.15 K)

**C6H6N2O (±0.19 kcal/mol)**

| isomer | relative enthalpy (kcal/mol) |
| --- | --- |
| N#C[C@@H]1CO[C@H](C#N)C1 | 0.3 |
| N#C[C@@H]1CO[C@@H](C#N)C1 | 0.0 |

**C13H12FN (±0.2 kcal/mol)**

| isomer | relative enthalpy (kcal/mol) |
| --- | --- |
| N#Cc1ccc([C@@H]2C=CCC[C@@H]2F)cc1 | 0.8 |
| N#Cc1ccc([C@@H]2C=CCC[C@H]2F)cc1 | 0.0 |

**C7H11NO4 (±0.5 kcal/mol)**

| isomer | relative enthalpy (kcal/mol) |
| --- | --- |
| CC(=O)CC[C@@H](CC=O)[N+](=O)[O-] | 96.6 |
| COC(=O)C[C@@H](CC(C)=O)N=O | 80.2 |
| CC(=O)C[C@@H](CCC(=O)O)N=O | 69.7 |
| O=CN(CCC(=O)O)C[C@@H]1CO1 | 46.3 |
| CC(=O)CN(C=O)COC(C)=O | 22.5 |
| CC(=O)NC[C@@H](C=O)OC(C)=O | 20.5 |
| CC(=O)CN(C=O)CCC(=O)O | 16.3 |
| CC(=O)N[C@@H](C=O)CCC(=O)O | 12.6 |
| CC(=O)NC[C@@H](CC=O)C(=O)O | 11.6 |
| CC(=O)[C@@H](C)C(=O)NCC(=O)O | 8.7 |
| CC(=O)NC[C@@H](C(C)=O)C(=O)O | 6.5 |
| CC(=O)CC[C@@H](C(N)=O)C(=O)O | 0.0 |

**C7H8N2O2 (±0.2 kcal/mol)**

| isomer | relative enthalpy (kcal/mol) |
| --- | --- |
| N#CC[C@@H]1NC(=O)[C@@H]1[C@H]1CO1 | 1.6 |
| N#CC[C@@H]1NC(=O)[C@H]1[C@@H]1CO1 | 0.6 |
| N#CC[C@@H]1NC(=O)[C@H]1[C@H]1CO1 | 0.3 |
| N#CC[C@@H]1NC(=O)[C@@H]1[C@@H]1CO1 | 0.0 |